Calculated positions (pm) and forces (nN, ±0.014), one bond to hydrogen stretched or pressed. Atoms in the order of the SMILES, hydrogens last

molecule	bond	relaxed length (pm)	length (pm)	force on H, away from its neighbour (nN)	energy above the relaxed shape (zJ)
C=C([SiH3])[C@@H]1CO1	C5–H13	108.3	99.6	6.163	25
C[Si](C)(C)COC(=O)OCS	C1–H12	109.0	100.3	5.960	24

C=C([SiH3])[C@@H]1CO1:

atom	x (pm)	y (pm)	z (pm)	Fx (nN)	Fy (nN)	Fz (nN)
C1	-3.2	0.8	-171.8	0.053	-0.018	-0.020
C2	27.0	16.8	-42.4	-0.033	0.020	0.045
Si3	200.4	-9.9	20.1	0.002	-0.002	-0.026
C4	-78.6	56.4	54.7	-0.064	0.043	-0.027
C5	-181.8	-38.5	98.1	-0.018	5.383	2.497
O6	-212.2	66.4	5.9	0.037	0.096	-0.036
H7	72.0	-28.5	-243.9	-0.002	0.005	0.005
H8	-104.0	17.2	-207.5	-0.030	0.005	-0.015
H9	205.8	-125.9	111.4	-0.003	-0.004	0.014
H10	289.1	-33.4	-95.3	-0.005	-0.010	0.006
H11	246.0	108.7	95.4	0.011	0.007	0.001
H12	-51.9	135.3	124.3	0.002	0.017	0.009
H13	-181.4	-129.9	58.5	0.028	-5.636	-2.493
H14	-227.0	-28.0	195.8	0.022	0.093	0.040

C[Si](C)(C)COC(=O)OCS:

atom	x (pm)	y (pm)	z (pm)	Fx (nN)	Fy (nN)	Fz (nN)
C1	57.2	-266.4	41.6	-5.020	1.907	-1.748
Si2	78.5	-118.0	-69.2	-0.091	0.006	-0.029
C3	171.8	16.3	20.1	-0.009	-0.004	-0.034
C4	163.6	-165.2	-228.5	0.013	0.038	0.019
C5	-93.9	-54.3	-115.5	-0.002	-0.014	0.005
O6	-166.1	-11.6	3.2	-0.016	-0.018	0.013
C7	-155.2	116.7	33.2	-0.031	-0.056	0.053
O8	-97.2	201.2	-30.2	0.030	0.057	-0.047
O9	-220.8	137.9	148.0	0.014	-0.004	-0.020
C10	-211.2	271.7	196.3	0.006	0.054	-0.012
S11	-52.5	311.4	271.2	-0.018	-0.013	0.006
H12	145.9	-300.7	73.5	5.282	-2.024	1.879
H13	6.4	-347.9	-10.1	-0.101	0.059	-0.039
H14	-2.1	-240.3	129.4	-0.090	0.035	-0.063
H15	120.7	45.8	111.9	-0.010	0.006	0.024
H16	271.4	-18.7	47.5	0.023	0.002	0.004
H17	182.3	105.1	-42.1	0.003	-0.005	0.010
H18	107.8	-241.9	-282.2	-0.015	-0.015	-0.016
H19	263.2	-204.8	-208.5	0.016	-0.009	0.001
H20	174.8	-79.1	-294.5	-0.004	-0.004	0.003
H21	-90.0	28.2	-186.5	-0.008	0.023	-0.018
H22	-155.5	-133.6	-157.9	0.018	0.003	-0.004
H23	-285.7	278.8	274.7	-0.001	-0.004	0.010
H24	-232.7	341.6	116.2	0.005	-0.019	0.014
H25	11.6	331.0	155.5	0.005	0.000	-0.011